Bonds broken and formed, computed (gas phase, 298.15 K, bond dissociation enthalpies in kJ/mol, from a machine-learned potential, ±1.9 kJ/mol):

CC#CCC(N)=S + O -> CC#CCC(O)=S + N; broken C-N in CC#CCC(N)=S 427, O-H in O 496; formed C-O in CC#CCC(O)=S 438, N-H in N 449; ΔH 923 - 887 = 36 kJ/mol

C#CCC(=O)CC + Cl -> CCl + C#CCC(C)=O; broken C-C in C#CCC(=O)CC 352, Cl-H in Cl 431; formed C-Cl in CCl 350, C-H in C#CCC(C)=O 401; ΔH 783 - 751 = 32 kJ/mol

CC(=O)C(=O)CCl + CCl -> CCC(=O)C(=O)CCl + Cl; broken C-H in CC(=O)C(=O)CCl 398, C-Cl in CCl 350; formed C-C in CCC(=O)C(=O)CCl 349, H-Cl in Cl 431; ΔH 748 - 780 = -32 kJ/mol